Calculated effects of one substituent (isolated molecules, 298.15 K, from a machine-learned potential, ±2 kJ/mol)

Bond dissociation enthalpy:

substituent: molecule, product, bond dissociation enthalpy (kJ/mol)
methylthio: C=CCC(N)CSC, [CH2]C=C + CSC[CH]N, 279
nitro: C=CCC(N)C[N+](=O)[O-], [CH2]C=C + N[CH]C[N+](=O)[O-], 275
methyl: C=CCC(N)CC, [CH2]C=C + CC[CH]N, 290
amino: C=CCC(N)CN, [CH2]C=C + N[CH]CN, 284
acetoxy: C=CCC(N)COC(C)=O, [CH2]C=C + CC(=O)OC[CH]N, 278
carboxy: C=CCC(N)CC(=O)O, [CH2]C=C + N[CH]CC(=O)O, 290
aminomethyl: C=CCC(N)CCN, [CH2]C=C + N[CH]CCN, 288
benzyl: C=CCC(N)CCc1ccccc1, [CH2]C=C + N[CH]CCc1ccccc1, 288
bromo: C=CCC(N)CBr, [CH2]C=C + N[CH]CBr, 266
acetyl: C=CCC(N)CC(C)=O, [CH2]C=C + CC(=O)C[CH]N, 287
hydroxy: C=CCC(N)CO, [CH2]C=C + N[CH]CO, 291
chloro: C=CCC(N)CCl, [CH2]C=C + N[CH]CCl, 279
methoxycarbonyl: C=CCC(N)CC(=O)OC, [CH2]C=C + COC(=O)C[CH]N, 287
formyl: C=CCC(N)CC=O, [CH2]C=C + N[CH]CC=O, 282
fluoro: C=CCC(N)CF, [CH2]C=C + N[CH]CF, 282
tert-butyl: C=CCC(N)CC(C)(C)C, [CH2]C=C + CC(C)(C)C[CH]N, 280
ethyl: C=CCC(N)CCC, [CH2]C=C + CCC[CH]N, 290
cyano: C=CCC(N)CC#N, [CH2]C=C + N#CC[CH]N, 291
vinyl: C=CCC(N)CC=C, [CH2]C=C + C=CC[CH]N, 285
H: C=CCC(C)N, [CH2]C=C + C[CH]N, 287

Deprotonation enthalpy:

substituent: molecule, product, deprotonation enthalpy (kJ/mol)
carboxy: COC(=O)COC(=O)NCC(=O)O, COC(=O)[CH-]OC(=O)NCC(=O)O, 1468
chloro: COC(=O)COC(=O)NCCl, COC(=O)[CH-]OC(=O)NCCl, 1527
isopropyl: COC(=O)COC(=O)NCC(C)C, COC(=O)[CH-]OC(=O)NCC(C)C, 1537
mercapto: COC(=O)COC(=O)NCS, COC(=O)[CH-]OC(=O)NCS, 1501
tert-butyl: COC(=O)COC(=O)NCC(C)(C)C, COC(=O)[CH-]OC(=O)NCC(C)(C)C, 1537
amino: COC(=O)COC(=O)NCN, COC(=O)[CH-]OC(=O)NCN, 1536
cyclopropyl: COC(=O)COC(=O)NCC1CC1, COC(=O)[CH-]OC(=O)NCC1CC1, 1543
trifluoromethyl: COC(=O)COC(=O)NCC(F)(F)F, COC(=O)[CH-]OC(=O)NCC(F)(F)F, 1526
H: CNC(=O)OCC(=O)OC, CNC(=O)O[CH-]C(=O)OC, 1549
methylthio: COC(=O)COC(=O)NCSC, COC(=O)[CH-]OC(=O)NCSC, 1525
methoxycarbonyl: COC(=O)CNC(=O)OCC(=O)OC, COC(=O)[CH-]OC(=O)NCC(=O)OC, 1530
ethyl: CCCNC(=O)OCC(=O)OC, CCCNC(=O)O[CH-]C(=O)OC, 1541
formyl: COC(=O)COC(=O)NCC=O, COC(=O)[CH-]OC(=O)NCC=O, 1523
vinyl: C=CCNC(=O)OCC(=O)OC, C=CCNC(=O)O[CH-]C(=O)OC, 1538
acetamido: COC(=O)COC(=O)NCNC(C)=O, COC(=O)[CH-]OC(=O)NCNC(C)=O, 1477
methyl: CCNC(=O)OCC(=O)OC, CCNC(=O)O[CH-]C(=O)OC, 1546
acetyl: COC(=O)COC(=O)NCC(C)=O, COC(=O)[CH-]OC(=O)NCC(C)=O, 1517
acetoxy: COC(=O)COC(=O)NCOC(C)=O, COC(=O)[CH-]OC(=O)NCOC(C)=O, 1526
aminomethyl: COC(=O)COC(=O)NCCN, COC(=O)[CH-]OC(=O)NCCN, 1524
ethynyl: C#CCNC(=O)OCC(=O)OC, C#CCNC(=O)O[CH-]C(=O)OC, 1501